**Acidities (calculated, gas phase, 298.15 K, machine-learned potential, ±2 kJ/mol)**

CC(=O)NCOC(=O)NCN(C)C

ion formed: atom; deprotonation enthalpy (kJ/mol)
CC(=O)NCOC(=O)[N-]CN(C)C: N; 1464.6
CC(=O)[N-]COC(=O)NCN(C)C: N; 1485.7
[CH2-]C(=O)NCOC(=O)NCN(C)C: C; 1544.5

CC(=O)NCOC(=O)NCO

CC(=O)NCOC(=O)[N-]CO: N; 1448.3
CC(=O)[N-]COC(=O)NCO: N; 1474.9
CC(=O)NCOC(=O)NC[O-]: O; 1503.1
[CH2-]C(=O)NCOC(=O)NCO: C; 1539.1

CC(=O)NCOC(=O)NCS(C)(=O)=O

CC(=O)NCOC(=O)[N-]CS(C)(=O)=O: N; 1406.6
CC(=O)[N-]COC(=O)NCS(C)(=O)=O: N; 1430.2
[CH2-]S(=O)(=O)CNC(=O)OCNC(C)=O: C; 1469.0
CC(=O)NCOC(=O)N[CH-]S(C)(=O)=O: C; 1483.4
[CH2-]C(=O)NCOC(=O)NCS(C)(=O)=O: C; 1493.1

CC(=O)NCOC(=O)NCc1ccccc1

CC(=O)NCOC(=O)[N-]Cc1ccccc1: N; 1470.1
CC(=O)[N-]COC(=O)NCc1ccccc1: N; 1477.0
[CH2-]C(=O)NCOC(=O)NCc1ccccc1: C; 1550.6

CC(=O)OCNC(=O)OCC#N

CC(=O)OC[N-]C(=O)OCC#N: N; 1434.1
[CH2-]C(=O)OCNC(=O)OCC#N: C; 1498.0
CC(=O)OCNC(=O)O[CH-]C#N: C; 1524.7

CC(=O)OCNC(=O)OCC(=O)O

CC(=O)OCNC(=O)OCC(=O)[O-]: O; 1382.8
CC(=O)OC[N-]C(=O)OCC(=O)O: N; 1428.2
[CH2-]C(=O)OCNC(=O)OCC(=O)O: C; 1476.6
CC(=O)OCNC(=O)O[CH-]C(=O)O: C; 1506.4

CC(=O)OCNC(=O)OCC1CC1

CC(=O)OC[N-]C(=O)OCC1CC1: N; 1480.0
[CH2-]C(=O)OCNC(=O)OCC1CC1: C; 1519.4

CC(=O)OCNC(=O)OCCN

CC(=O)OC[N-]C(=O)OCCN: N; 1478.1
[CH2-]C(=O)OCNC(=O)OCCN: C; 1512.4
CC(=O)OCNC(=O)OCC[NH-]: N; 1634.5

CC(=O)OCNC(=O)OCCO

CC(=O)OC[N-]C(=O)OCCO: N; 1437.3
[CH2-]C(=O)OCNC(=O)OCCO: C; 1491.6
CC(=O)OCNC(=O)OCC[O-]: O; 1525.7

CC(=O)OCNC(=O)OCCl

CC(=O)OC[N-]C(=O)OCCl: N; 1436.6
[CH2-]C(=O)OCNC(=O)OCCl: C; 1503.1

CC(=O)OCNC(=O)OCOC(C)=O

CC(=O)OC[N-]C(=O)OCOC(C)=O: N; 1451.8
[CH2-]C(=O)OCOC(=O)NCOC(C)=O: C; 1494.4
[CH2-]C(=O)OCNC(=O)OCOC(C)=O: C; 1503.7